Reaction enthalpies from bond strengths (computed, isolated molecules, 298.15 K, bond dissociation enthalpies in kcal/mol, ±0.5 kcal/mol):

Cc1nncn1C(F)F + S -> CS + FC(F)n1cnnc1; broken C-C in Cc1nncn1C(F)F 113.4, S-H in S 90.9; formed C-S in CS 74.4, C-H in FC(F)n1cnnc1 117.8; ΔH 204.3 - 192.2 = 12.1 kcal/mol